**Bond dissociation enthalpies, computed (isolated molecules, 298.15 K, some bonds left out, ±2 kJ/mol)**

C=Cc1cccc(C(N)=O)c1Cl

bond	radicals formed	bond dissociation enthalpy (kJ/mol)
C-Cl	C=Cc1[c]c(C(N)=O)ccc1 + [Cl] (chlorine atom)	379.9
C-C	C=Cc1ccc[c]c1Cl + N[C]=O	413.8
C-H	C=[C]c1cccc(C(N)=O)c1Cl + [H] (hydrogen atom)	429.4
C-H	[CH]=Cc1cccc(C(N)=O)c1Cl + [H] (hydrogen atom)	464.9
N-H	C=Cc1cccc(C([NH])=O)c1Cl + [H] (hydrogen atom)	465.4
C-H	C=Cc1[c]ccc(C(N)=O)c1Cl + [H] (hydrogen atom)	470.8
C-H	C=Cc1c[c]cc(C(N)=O)c1Cl + [H] (hydrogen atom)	474.6
C-H	C=Cc1cc[c]c(C(N)=O)c1Cl + [H] (hydrogen atom)	476.7
C-C	[CH]=C (vinyl radical) + NC(=O)c1ccc[c]c1Cl	485.7

O=CCOC(=O)C(O)C1CC1

bond	radicals formed	bond dissociation enthalpy (kJ/mol)
C-H	O=CCOC(=O)[C](O)C1CC1 + [H] (hydrogen atom)	336.3
C-C	[CH]=O (formyl radical) + [CH2]OC(=O)C(O)C1CC1	339.5
C-C	O=CCOC(=O)[CH]O + [CH]1CC1	356.5
C-O	O=CCOC(=O)[CH]C1CC1 + [OH] (hydroxyl radical)	361.2
C-H	O=C[CH]OC(=O)C(O)C1CC1 + [H] (hydrogen atom)	375.3
C-H	O=[C]COC(=O)C(O)C1CC1 + [H] (hydrogen atom)	375.9
C-C	O=[C]OCC=O + O[CH]C1CC1	380.4
C-O	[O]CC=O + O=[C]C(O)C1CC1	425.3
C-H	O=CCOC(=O)C(O)[C]1CC1 + [H] (hydrogen atom)	454.1
C-H	O=CCOC(=O)C(O)C1[CH]C1 + [H] (hydrogen atom)	461.2
O-H	[O]C(C(=O)OCC=O)C1CC1 + [H] (hydrogen atom)	464.0

CC(C)(C)c1ccc(CN)o1

bond	radicals formed	bond dissociation enthalpy (kJ/mol)
C-N	[CH2]c1ccc(C(C)(C)C)o1 + [NH2] (amino radical)	291.9
C-C	[CH3] (methyl radical) + C[C](C)c1ccc(CN)o1	305.6
C-H	CC(C)(C)c1ccc([CH]N)o1 + [H] (hydrogen atom)	331.8
N-H	CC(C)(C)c1ccc(C[NH])o1 + [H] (hydrogen atom)	422.7
C-H	[CH2]C(C)(C)c1ccc(CN)o1 + [H] (hydrogen atom)	429.9
C-C	CC(C)(C)c1cc[c]o1 + [CH2]N	437.2
C-C	C[C](C)C (tert-butyl radical) + NCc1cc[c]o1	458.1
C-H	CC(C)(C)c1[c]cc(CN)o1 + [H] (hydrogen atom)	499.5
C-H	CC(C)(C)c1c[c]c(CN)o1 + [H] (hydrogen atom)	500.3

CC(=O)Nc1cccc2c(Oc3nccs3)cccc12

bond	radicals formed	bond dissociation enthalpy (kJ/mol)
C-O	CC(=O)Nc1cccc2[c]cccc12 + [O]c1nccs1	298.8
C-O	CC(=O)Nc1cccc2c([O])cccc12 + [c]1nccs1	310.6
C-N	C[C]=O (acetyl radical) + [NH]c1cccc2c(Oc3nccs3)cccc12	326.7
C-C	[CH3] (methyl radical) + O=[C]Nc1cccc2c(Oc3nccs3)cccc12	367.9
N-H	CC(=O)[N]c1cccc2c(Oc3nccs3)cccc12 + [H] (hydrogen atom)	381.7
C-H	[CH2]C(=O)Nc1cccc2c(Oc3nccs3)cccc12 + [H] (hydrogen atom)	409.5
C-N	CC([NH])=O + [c]1cccc2c(Oc3nccs3)cccc12	454.5
C-H	CC(=O)Nc1cccc2c(Oc3nccs3)cc[c]c12 + [H] (hydrogen atom)	461.7
C-H	CC(=O)Nc1c[c]cc2c(Oc3nccs3)cccc12 + [H] (hydrogen atom)	472.1
C-H	CC(=O)Nc1[c]ccc2c(Oc3nccs3)cccc12 + [H] (hydrogen atom)	472.9
C-H	CC(=O)Nc1cccc2c(Oc3nccs3)c[c]cc12 + [H] (hydrogen atom)	473.5
C-H	CC(=O)Nc1cccc2c(Oc3nccs3)[c]ccc12 + [H] (hydrogen atom)	475.7
C-H	CC(=O)Nc1cc[c]c2c(Oc3nccs3)cccc12 + [H] (hydrogen atom)	477.0
C-H	CC(=O)Nc1cccc2c(Oc3n[c]cs3)cccc12 + [H] (hydrogen atom)	479.1
C-H	CC(=O)Nc1cccc2c(Oc3nc[c]s3)cccc12 + [H] (hydrogen atom)	496.4

CC#CC1C=CC=CC=C1

bond	radicals formed	bond dissociation enthalpy (kJ/mol)
C-H	CC#C[C]1C=CC=CC=C1 + [H] (hydrogen atom)	289.4
C-H	[CH2]C#CC1C=CC=CC=C1 + [H] (hydrogen atom)	381.1
C-C	[C]#CC + [CH]1C=CC=CC=C1	407.7
C-H	CC#CC1C=[C]C=CC=C1 + [H] (hydrogen atom)	449.6
C-H	CC#CC1C=C[C]=CC=C1 + [H] (hydrogen atom)	452.6
C-H	CC#CC1[C]=CC=CC=C1 + [H] (hydrogen atom)	465.0
C-C	[CH3] (methyl radical) + [C]#CC1C=CC=CC=C1	525.8

O=C(OC1CNCOC1)N1CCCCC1

bond	radicals formed	bond dissociation enthalpy (kJ/mol)
C-O	[O]C(=O)N1CCCCC1 + [CH]1CNCOC1	374.9
C-H	O=C(OC1CNCOC1)N1[CH]CCCC1 + [H] (hydrogen atom)	392.5
C-H	O=C(OC1[CH]NCOC1)N1CCCCC1 + [H] (hydrogen atom)	398.5
C-H	O=C(OC1[CH]OCNC1)N1CCCCC1 + [H] (hydrogen atom)	400.1
C-O	O=[C]N1CCCCC1 + [O]C1CNCOC1	402.5
C-H	O=C(OC1CN[CH]OC1)N1CCCCC1 + [H] (hydrogen atom)	405.9
C-N	O=[C]OC1CNCOC1 + C1CC[N]CC1	409.8
C-H	O=C(OC1CNCOC1)N1CC[CH]CC1 + [H] (hydrogen atom)	415.9
N-H	O=C(OC1C[N]COC1)N1CCCCC1 + [H] (hydrogen atom)	417.3
C-H	O=C(OC1CNCOC1)N1C[CH]CCC1 + [H] (hydrogen atom)	420.6
C-H	O=C(O[C]1CNCOC1)N1CCCCC1 + [H] (hydrogen atom)	424.2